Calculated enthalpies of isomers (isolated molecules, 298.15 K):

**C11H10 (±2 kJ/mol)**

isomer: ΔH relative to the lowest isomer listed (kJ/mol)
- C#Cc1ccccc1C1CC1: 102
- C#Cc1cccc(C2CC2)c1: 100
- C#Cc1ccc(CC=C)cc1: 78
- C#Cc1cccc(C=C)c1C: 63
- C#Cc1cccc2c1CCC2: 0

**C11H19N (±0.9 kJ/mol)**

- CN(C)/C=C\[C@H]1C[C@H]1C1CCC1: 11
- CN(C)/C=C\[C@H]1C[C@@H]1C1CCC1: 9
- CN(C)/C=C/[C@H]1C[C@H]1C1CCC1: 1
- CN(C)/C=C/[C@H]1C[C@@H]1C1CCC1: 0

**C11H16NP (±1 kJ/mol)**

- Cc1ccc([C@H]2N[C@H]2P(C)C)cc1: 8
- Cc1ccc([C@H]2N[C@@H]2P(C)C)cc1: 0

**C15H26N4S2 (±1.3 kJ/mol)**

- C1CCC[C@H]2[C@@H](CC1)CC[C@H]2/N=N/[C@@H]1NS[C@@H]2SCN[C@H]21: 55
- C1CCC[C@H]2[C@H](CC1)CC[C@@H]2/N=N/[C@H]1NS[C@@H]2SCN[C@H]21: 46
- C1CCC[C@H]2[C@H](CC1)CC[C@@H]2/N=N/[C@H]1NS[C@@H]2SCN[C@@H]21: 0

**C14H13F2N5O (±4 kJ/mol)**

- C#Cn1nc(N)c(C(=O)N(c2ccc(F)cc2F)C(C)C)n1: 93
- CN(c1ncc(C#N)nn1)[C@H](OCc1ccccc1)C(F)F: 0

**C8H8O (±0.8 kJ/mol)**

- C#CC(=O)/C(C)=C\C=C: 16
- C#CC(=O)/C(C)=C/C=C: 0

**C9H15NO3 (±1 kJ/mol)**

- O=C(O)[C@H]1CN[C@@H]2COCCC[C@H]21: 6
- O=C(O)[C@H]1CN[C@H]2COCCC[C@H]21: 4
- O=C(O)[C@H]1CN[C@@H]2COCCC[C@@H]21: 2
- O=C(O)[C@H]1CN[C@H]2COCCC[C@@H]21: 0

**C14H17ClN6S (±1.3 kJ/mol)**

- CN(c1ccc(NN)c2nc(C#N)[nH]c12)[C@H]1CCCS[C@@H]1Cl: 6
- CN(c1ccc(NN)c2nc(C#N)[nH]c12)[C@H]1CCCS[C@H]1Cl: 0